# Computed bond dissociation enthalpies (isolated molecules, 298.15 K, machine-learned potential, ±2 kJ/mol)

## CC1NC(=O)C1[Si](C)(C)C

bond	radicals formed	bond dissociation enthalpy (kJ/mol)
C-C	[CH3] + C[Si](C)(C)C1[CH]NC1=O	374
C-Si	CC1[CH]C(=O)N1 + C[Si](C)C	393
C-Si	CC1NC(=O)C1[Si](C)C + [CH3]	387
C-H	[CH2]C1NC(=O)C1[Si](C)(C)C + [H]	424
C-H	C[C]1NC(=O)C1[Si](C)(C)C + [H]	402
N-H	CC1[N]C(=O)C1[Si](C)(C)C + [H]	449
C-H	CC1NC(=O)[C]1[Si](C)(C)C + [H]	409
C-H	[CH2][Si](C)(C)C1C(=O)NC1C + [H]	425

## CCC1C(=O)NC1c1ccc(Cl)cc1

bond	radicals formed	bond dissociation enthalpy (kJ/mol)
C-C	[CH3] + [CH2]C1C(=O)NC1c1ccc(Cl)cc1	375
C-C	[CH2]C + O=C1[CH]C(c2ccc(Cl)cc2)N1	381
C-C	CCC1[CH]NC1=O + Clc1cc[c]cc1	434
C-Cl	CCC1C(=O)NC1c1cc[c]cc1 + [Cl]	406
C-H	[CH2]CC1C(=O)NC1c1ccc(Cl)cc1 + [H]	424
C-H	C[CH]C1C(=O)NC1c1ccc(Cl)cc1 + [H]	411
C-H	CC[C]1C(=O)NC1c1ccc(Cl)cc1 + [H]	407
N-H	CCC1C(=O)[N]C1c1ccc(Cl)cc1 + [H]	455
C-H	CCC1[C](c2ccc(Cl)cc2)NC1=O + [H]	358
C-H	CCC1C(=O)NC1c1[c]cc(Cl)cc1 + [H]	475
C-H	CCC1C(=O)NC1c1c[c]c(Cl)cc1 + [H]	479